# Calculated geometry and vibrations of CC[C@H](O)[C@H](O)CCl, C5H11ClO2 (isolated molecules, Å, at the energy minimum)

19
CC[C@H](O)[C@H](O)CCl C5H11ClO2
C 1.8254 1.9080 0.0558
C 1.1812 0.5730 -0.2880
C -0.2957 0.5578 0.0486
O -0.4264 0.6452 1.4572
C -1.0367 -0.6704 -0.4709
O -2.3786 -0.4964 -0.0485
C -0.4555 -1.9594 0.0731
Cl -1.4562 -3.3498 -0.4512
H 1.7163 2.1187 1.1173
H 2.8861 1.9073 -0.1881
H 1.3519 2.7179 -0.4995
H 1.6778 -0.2279 0.2630
H 1.2984 0.3592 -1.3532
H -0.7772 1.4244 -0.4206
H -1.3678 0.5823 1.6461
H -0.9811 -0.6827 -1.5645
H -2.8539 -1.3131 -0.2282
H -0.4531 -1.9569 1.1583
H 0.5451 -2.1372 -0.3067

Harmonic vibrations (cm^-1): 77, 97, 115, 153, 213, 239, 272, 300, 373, 408, 457, 495, 498, 648, 785, 808, 849, 899, 968, 1012, 1063, 1077, 1100, 1150, 1161, 1211, 1256, 1278, 1285, 1324, 1346, 1381, 1402, 1419, 1428, 1457, 1484, 1487, 1506, 1518, 2996, 3022, 3035, 3044, 3081, 3107, 3118, 3136, 3178, 3800, 3804
Zero-point energy: 427 kJ/mol
Entropy at 298.15 K (vibrations below 60 cm^-1 counted as 60): 403.0 J/(mol K)
Rotational constants (GHz): 3.367, 0.812, 0.728